## Isomers (calculated, gas phase, 298.15 K, ±1.2 kJ/mol)

### C18H20NOP

isomer: relative enthalpy (kJ/mol)
CP(C)[C@@H]1C[C@H](CC(=O)c2ccccc2)c2cccnc21: 0
CP(C)[C@@H]1C[C@@H](CC(=O)c2ccccc2)c2cccnc21: 2

### C13H22N2OS2

O=C(N[C@@]12CCS[C@H]1CCNC2)[C@H]1CCCSC1: 0
O=C(N[C@@]12CCS[C@@H]1CCNC2)[C@@H]1CCCSC1: 1
O=C(N[C@@]12CCS[C@H]1CCNC2)[C@@H]1CCCSC1: 3
O=C(N[C@@]12CCS[C@@H]1CCNC2)[C@H]1CCCSC1: 18